Geometry and vibrations, calculated (isolated molecules, Å, at the energy minimum):

C#CCCOCOCN(C)C, C8H15NO2:

26
C#CCCOCOCN(C)C C8H15NO2
H 0.548 1.029 -0.806
C -0.481 -1.641 -1.677
H -1.036 -0.704 -1.808
H 0.218 2.649 1.046
H -0.280 -2.090 1.624
C -2.123 -2.573 -0.189
H -0.783 -2.331 -2.462
O 0.948 0.912 1.897
O -0.802 -0.251 0.857
H 0.907 -1.367 0.507
H -0.366 -0.225 2.863
H 2.259 0.907 -0.406
N -0.718 -2.257 -0.383
H 1.949 2.593 1.404
H 0.582 -1.435 -1.793
C 1.400 1.580 -0.413
H -2.257 -3.046 0.783
H 2.115 4.575 -2.510
H -2.766 -1.687 -0.237
H -1.063 1.260 2.129
C -0.364 0.433 1.990
C -0.156 -1.527 0.694
C 1.685 2.736 -1.258
C 1.109 2.016 1.023
H -2.439 -3.275 -0.958
C 1.912 3.719 -1.917

Harmonic vibrations (cm^-1): 32, 41, 59, 85, 102, 138, 171, 200, 239, 263, 291, 338, 370, 400, 435, 446, 493, 546, 643, 649, 653, 789, 870, 927, 953, 979, 1052, 1059, 1076, 1081, 1094, 1110, 1123, 1151, 1192, 1201, 1239, 1268, 1306, 1327, 1351, 1352, 1365, 1412, 1422, 1443, 1446, 1472, 1486, 1492, 1502, 1506, 1514, 1516, 1523, 1530, 2176, 2985, 2997, 3016, 3022, 3027, 3059, 3079, 3081, 3083, 3083, 3102, 3121, 3123, 3124, 3466
Zero-point energy: 6.154 eV
Entropy at 298.15 K (vibrations below 60 cm^-1 counted as 60): 476.4 J/(mol K)
Rotational constants (GHz): 1.626, 0.578, 0.457

CC(C)(C)[C@H](O)/C=C\CN, C8H17NO:

27
CC(C)(C)[C@H](O)/C=C\CN C8H17NO
H 1.427 2.414 0.954
N -1.270 -1.256 -2.805
H -0.158 2.002 0.294
C 2.409 -0.134 1.185
C -1.672 0.039 -2.226
C -2.085 -0.144 -0.788
C 0.375 0.429 2.497
H 1.017 1.067 3.105
H -2.028 -1.921 -2.722
H -0.813 0.704 -2.294
C -1.302 -0.485 0.241
C 0.178 -0.756 0.281
O 0.789 -0.863 -0.985
H 2.486 -1.089 1.707
C 0.875 1.665 0.384
H 0.174 -1.291 -1.606
H 1.307 1.602 -0.613
H -2.498 0.501 -2.772
H -1.067 -1.154 -3.792
H 0.302 -1.701 0.833
H -3.140 -0.013 -0.579
H 2.845 -0.250 0.195
H 2.990 0.603 1.741
H -1.791 -0.605 1.201
H 0.318 -0.547 2.983
H -0.622 0.870 2.493
C 0.952 0.313 1.088

Harmonic vibrations (cm^-1): 36, 76, 147, 172, 209, 219, 247, 262, 287, 295, 331, 358, 374, 383, 410, 447, 506, 597, 704, 758, 771, 809, 863, 899, 924, 951, 956, 963, 980, 1008, 1042, 1051, 1062, 1073, 1151, 1192, 1221, 1263, 1276, 1283, 1315, 1337, 1385, 1396, 1400, 1412, 1422, 1440, 1471, 1483, 1495, 1498, 1506, 1514, 1524, 1530, 1647, 1701, 2935, 3025, 3028, 3029, 3032, 3095, 3096, 3099, 3101, 3109, 3124, 3135, 3144, 3166, 3492, 3542, 3582
Zero-point energy: 6.681 eV
Entropy at 298.15 K (vibrations below 60 cm^-1 counted as 60): 437.5 J/(mol K)
Rotational constants (GHz): 2.353, 0.813, 0.738